**Heats of reaction, calculated (isolated molecules, 298.15 K, from a machine-learned potential, ±0.6 kcal/mol)**

reaction: type | ΔH (kcal/mol)
- C=CC(O)OCCCC=O -> C=CC(O)OCC=CC=O + hydrogen, [H][H]: reverse of the hydrogenation of the C=C bond | 28.7
- O=CC=CCOC(O)C(Br)CBr -> C=CC(O)OCC=CC=O + bromine, BrBr: reverse of the addition of bromine to the C=C bond | 28.5
- C=CC(O)OCC=CC(O)O -> C=CC(O)OCC=CC=O + water, O: reverse of the hydration of the carbonyl group | 2.5
- C=CCOC(O)C=C + acetaldehyde, CC=O -> C=CC(O)OCC=CC=O + methane, C: reverse of the exchange of groups with methane | -7.3